**Geometry (computed, gas phase, Å, at the energy minimum)**

17
C4H9NO2S
O -1.77 1.84 0.08
O -2.84 -0.12 1.18
H -1.11 0.43 2.84
C 0.42 0.06 -0.97
N -0.64 0.68 1.98
H 1.67 -0.58 0.74
S -1.68 0.56 0.71
C 1.49 -0.88 -1.45
H 2.04 -0.60 -2.34
H 1.32 -1.94 -1.34
H 0.28 0.97 -1.54
H -0.22 1.59 2.03
H 2.40 0.76 -0.25
H -0.65 -1.45 0.14
H -1.58 -0.73 -1.18
C 1.71 -0.07 -0.21
C -0.84 -0.53 -0.41
SMILES: NS(=O)(=O)CC1CC1

25
C8H6F2N6O3
N -0.83 1.09 -0.89
H 2.08 -4.35 1.54
N 0.05 -0.85 0.12
H -2.34 4.42 -1.31
H -0.89 -3.15 4.28
C 0.88 -1.94 0.27
O 0.81 3.91 -1.13
O 0.41 1.12 -2.71
N 0.82 -0.02 -1.98
H 1.43 4.32 -0.53
H -0.61 -0.67 0.86
C -0.28 -3.14 3.40
C -1.21 2.93 -2.52
C -1.35 4.02 -1.49
F -2.46 2.60 -2.94
N -0.34 -2.27 2.42
N -0.39 4.51 -0.81
C 1.28 -3.78 1.97
N 0.69 -4.07 3.17
O 1.73 -2.26 -0.53
H 0.93 -4.84 3.77
F -0.54 3.38 -3.60
C 0.05 0.04 -0.92
C 0.63 -2.66 1.53
C -0.54 1.69 -2.00
SMILES: O=C(Nc1noc(C(F)(F)/C=N\O)n1)c1c[nH]cn1

20
C5H11NO2S
H -0.16 -1.84 -2.06
C 0.73 -0.55 -0.54
O 1.85 1.55 -1.59
C -1.87 -0.40 1.28
C 1.32 1.71 0.94
H -2.65 -0.97 1.79
S 1.92 0.74 -0.40
C -1.65 -0.92 -0.12
H -1.37 -1.98 -0.10
H -2.56 -0.84 -0.71
H -2.16 0.65 1.26
H 1.31 1.10 1.84
H 2.01 2.54 1.05
H 0.91 -1.38 0.15
H -0.96 -0.49 1.88
C 0.10 -0.81 -1.86
H 0.32 2.06 0.69
H 0.40 -0.20 -2.69
O 3.16 0.13 -0.01
N -0.63 -0.12 -0.80
SMILES: CC[N@]1C[C@H]1S(C)(=O)=O